Reaction enthalpies from bond strengths (computed, isolated molecules, 298.15 K, bond dissociation enthalpies in kcal/mol, ±0.6 kcal/mol):

CC(=O)c1cocc1C(F)(F)F + chloromethane (CCl) → methane (C) + O=C(CCl)c1cocc1C(F)(F)F; broken H-C in CC(=O)c1cocc1C(F)(F)F 96.3, C-Cl in chloromethane (CCl) 83.6; formed H-C in methane (C) 104.7, C-Cl in O=C(CCl)c1cocc1C(F)(F)F 75.0; ΔH 179.9 - 179.7 = 0.2 kcal/mol

CC(=O)c1cocc1C=O + bromine (BrBr) → O=CBr + CC(=O)c1cocc1Br; broken C-C in CC(=O)c1cocc1C=O 104.6, Br-Br in bromine (BrBr) 46.0; formed C-Br in O=CBr 67.7, C-Br in CC(=O)c1cocc1Br 85.0; ΔH 150.6 - 152.7 = -2.1 kcal/mol